**Computed conformers of CN(C)[C@@H]1CC[C@@H]2C[C@@H](C(F)(F)F)[C@@]2(OCc2ccnnc2)C1 (gas phase, atoms numbered as in the SMILES, hydrogens last, ±0.004 eV)**

conformer  shape                                                                                                  relative energy (eV)
1          C1-N2-C4-C5 -76°; C8-C9-C10-F11 -71°; C9-C14-O15-C16 77°; C14-O15-C16-C17 -176°; O15-C16-C17-C18 -4°   0.000
2          C1-N2-C4-C5 63°; C8-C9-C10-F11 170°; C9-C14-O15-C16 71°; C14-O15-C16-C17 148°; O15-C16-C17-C18 6°      0.002
3          C1-N2-C4-C5 -174°; C8-C9-C10-F11 50°; C9-C14-O15-C16 81°; C14-O15-C16-C17 -162°; O15-C16-C17-C18 5°    0.002
4          C1-N2-C4-C5 -77°; C8-C9-C10-F11 -72°; C9-C14-O15-C16 72°; C14-O15-C16-C17 156°; O15-C16-C17-C18 -178°  0.017